Vibrations, computed (gas phase, harmonic)

O=C(c1c[nH]nn1)c1nccnc1Sc1cccc2ccccc12, C17H11N5OS

Harmonic vibrations (cm^-1): 25, 41, 51, 65, 70, 83, 120, 138, 148, 180, 195, 208, 239, 254, 268, 337, 365, 394, 423, 444, 454, 466, 473, 503, 521, 541, 565, 592, 610, 637, 645, 657, 676, 720, 743, 766, 778, 783, 803, 810, 823, 842, 848, 875, 877, 928, 931, 972, 974, 986, 989, 993, 1002, 1026, 1044, 1050, 1079, 1079, 1114, 1131, 1159, 1162, 1180, 1185, 1219, 1225, 1235, 1265, 1281, 1288, 1320, 1360, 1364, 1403, 1410, 1415, 1466, 1467, 1491, 1492, 1545, 1568, 1584, 1590, 1612, 1631, 1668, 1734, 3170, 3173, 3182, 3188, 3193, 3201, 3202, 3207, 3209, 3297, 3664
Zero-point energy: 159.2 kcal/mol
Entropy at 298.15 K (vibrations below 60 cm^-1 counted as 60): 584.9 J/(mol K)
Rotational constants (GHz): 0.351, 0.237, 0.221

O=C(c1cc(OC(F)(F)F)ccn1)c1ncns1, C9H4F3N3O2S

Harmonic vibrations (cm^-1): 20, 37, 56, 71, 75, 118, 143, 200, 230, 239, 283, 346, 383, 386, 420, 441, 516, 524, 555, 576, 627, 642, 642, 660, 717, 721, 732, 792, 794, 847, 862, 889, 917, 934, 948, 992, 1019, 1030, 1116, 1145, 1200, 1235, 1242, 1248, 1284, 1297, 1311, 1327, 1329, 1379, 1460, 1507, 1520, 1630, 1641, 1744, 3192, 3224, 3233, 3245
Zero-point energy: 82.8 kcal/mol
Entropy at 298.15 K (vibrations below 60 cm^-1 counted as 60): 513.4 J/(mol K)
Rotational constants (GHz): 1.099, 0.176, 0.156

O=C(c1cc2c([nH]1)CC2)c1cocc1C(=O)[C@@H]1CC[C@@H]2C[C@@H]2C1, C19H19NO3

Harmonic vibrations (cm^-1): 18, 23, 36, 57, 64, 90, 98, 131, 144, 168, 196, 202, 212, 234, 244, 260, 287, 312, 337, 384, 399, 426, 466, 502, 509, 567, 598, 607, 615, 627, 661, 672, 725, 736, 764, 772, 788, 789, 790, 794, 828, 836, 848, 854, 861, 874, 895, 910, 921, 937, 964, 996, 1007, 1030, 1042, 1053, 1059, 1067, 1086, 1092, 1095, 1109, 1131, 1135, 1144, 1154, 1183, 1183, 1204, 1208, 1210, 1235, 1240, 1244, 1251, 1270, 1297, 1312, 1328, 1352, 1363, 1376, 1394, 1397, 1406, 1420, 1426, 1442, 1474, 1476, 1494, 1495, 1498, 1500, 1516, 1532, 1572, 1597, 1604, 1669, 1731, 3020, 3037, 3049, 3061, 3066, 3068, 3072, 3088, 3104, 3119, 3132, 3134, 3154, 3167, 3225, 3256, 3285, 3293, 3646
Zero-point energy: 216.0 kcal/mol
Entropy at 298.15 K (vibrations below 60 cm^-1 counted as 60): 604.0 J/(mol K)
Rotational constants (GHz): 0.367, 0.164, 0.127

O=C(c1cc2c([nH]1)CC2)c1cocc1C(=O)[C@@H]1CC[C@H]2C[C@H]2C1, C19H19NO3

Harmonic vibrations (cm^-1): 11, 25, 48, 59, 74, 89, 105, 130, 140, 169, 177, 210, 224, 242, 256, 257, 276, 321, 349, 385, 394, 432, 470, 492, 524, 568, 572, 610, 615, 623, 664, 671, 720, 729, 764, 769, 787, 789, 791, 810, 823, 829, 853, 857, 861, 870, 887, 895, 923, 929, 983, 997, 1008, 1019, 1042, 1054, 1066, 1074, 1089, 1092, 1095, 1108, 1123, 1137, 1142, 1172, 1183, 1188, 1203, 1207, 1211, 1237, 1240, 1244, 1250, 1272, 1283, 1308, 1320, 1349, 1366, 1367, 1386, 1394, 1408, 1422, 1430, 1442, 1470, 1476, 1483, 1493, 1494, 1503, 1512, 1532, 1564, 1588, 1597, 1672, 1724, 3020, 3026, 3045, 3069, 3071, 3072, 3078, 3081, 3096, 3119, 3132, 3136, 3153, 3166, 3227, 3258, 3285, 3296, 3646
Zero-point energy: 216.0 kcal/mol
Entropy at 298.15 K (vibrations below 60 cm^-1 counted as 60): 602.0 J/(mol K)
Rotational constants (GHz): 0.396, 0.161, 0.127